# Deprotonation enthalpies of COC(=O)c1ccc2c(S(C)(=O)=O)c[nH]c2c1, computed (gas phase, 298.15 K, ±0.03 eV)

ion formed: atom; deprotonation enthalpy (eV)
- COC(=O)c1ccc2c(S(C)(=O)=O)c[n-]c2c1: N; 14.130
- [CH2-]S(=O)(=O)c1c[nH]c2cc(C(=O)OC)ccc12: C; 15.747